Bond lengths and angles of OB(O)[SiH2]CC(F)(F)F (computed, isolated molecules, atoms numbered as in the SMILES, hydrogens last):

bond: length (Å)
O1-B2: 1.363
B2-O3: 1.354
B2-Si4: 2.039
Si4-C5: 1.899
C5-C6: 1.496
C6-F7: 1.356
C6-F8: 1.336
C6-F9: 1.336
O1-H10: 0.956
O3-H11: 0.958
Si4-H12: 1.478
Si4-H13: 1.481
C5-H14: 1.090
C5-H15: 1.090

angle: value (degrees)
O1-B2-O3: 115.0
O1-B2-Si4: 120.7
O3-B2-Si4: 124.3
B2-Si4-C5: 114.7
Si4-C5-C6: 115.9
C5-C6-F7: 111.8
C5-C6-F8: 112.6
C5-C6-F9: 112.4
F7-C6-F8: 106.0
F7-C6-F9: 106.4
F8-C6-F9: 107.1